**Vibrations (calculated, gas phase, harmonic)**

C1CN[C@@]2(Nc3nnon3)CCNC[C@@H]2C1, C9H16N6O:

Vibrational wavenumbers, cm⁻¹: 37, 55, 117, 139, 152, 204, 230, 290, 296, 319, 359, 372, 378, 421, 452, 491, 512, 515, 563, 585, 623, 640, 757, 776, 780, 786, 808, 820, 845, 868, 895, 905, 923, 952, 955, 963, 1016, 1024, 1050, 1064, 1081, 1086, 1122, 1140, 1158, 1181, 1190, 1195, 1203, 1215, 1249, 1281, 1305, 1317, 1332, 1342, 1364, 1368, 1379, 1387, 1396, 1400, 1411, 1451, 1483, 1487, 1492, 1495, 1496, 1501, 1510, 1515, 1521, 1644, 2983, 3003, 3024, 3032, 3033, 3038, 3040, 3072, 3082, 3089, 3091, 3094, 3100, 3513, 3539, 3612
Zero-point energy: 717.6 kJ/mol
Entropy at 298.15 K (vibrations below 60 cm^-1 counted as 60): 470.1 J/(mol K)
Rotational constants (GHz): 0.813, 0.450, 0.352

C1CN[C@@]23CNCC[C@@H]2CNCC[C@H]3C1, C12H23N3:

Vibrational wavenumbers, cm⁻¹: 83, 129, 150, 191, 206, 232, 252, 275, 303, 321, 345, 356, 397, 414, 438, 456, 495, 505, 546, 567, 614, 657, 713, 761, 770, 820, 824, 838, 851, 887, 899, 922, 930, 953, 966, 974, 984, 1002, 1027, 1048, 1062, 1070, 1081, 1104, 1116, 1141, 1150, 1153, 1164, 1190, 1201, 1206, 1241, 1248, 1253, 1264, 1285, 1307, 1311, 1325, 1345, 1347, 1360, 1367, 1373, 1378, 1379, 1386, 1391, 1396, 1398, 1403, 1410, 1476, 1478, 1486, 1487, 1490, 1495, 1497, 1501, 1502, 1510, 1516, 1521, 2984, 2990, 3002, 3008, 3014, 3026, 3028, 3030, 3036, 3043, 3045, 3051, 3072, 3074, 3075, 3078, 3083, 3094, 3099, 3110, 3499, 3511, 3513
Zero-point energy: 929.1 kJ/mol
Entropy at 298.15 K (vibrations below 60 cm^-1 counted as 60): 452.8 J/(mol K)
Rotational constants (GHz): 0.749, 0.685, 0.420